## Reaction energies, calculated (gas phase, 298.15 K, ±0.6 kcal/mol)

{"reaction": "CN(C)C1CC(Cl)C1 + chlorine (ClCl) → CN(C)C1(Cl)CC(Cl)C1 + hydrogen chloride (Cl)", "type": "chlorination of a saturated carbon", "reaction_enthalpy_kcal_per_mol": -36.5, "gibbs_energy_of_reaction_kcal_per_mol": -35.8, "log10_k": 26.3}
{"reaction": "CN(C)C1CC1(O)Cl → CN(C)C1=C(Cl)C1 + water (O)", "type": "loss of water", "reaction_enthalpy_kcal_per_mol": 32.8, "gibbs_energy_of_reaction_kcal_per_mol": 19.7, "log10_k": -14.5}
{"reaction": "CN(C)C1CCCCS1 + hydrogen peroxide (OO) → CN(C)C1CCCCS1=O + water (O)", "type": "oxidation of the sulfur atom with hydrogen peroxide", "reaction_enthalpy_kcal_per_mol": -51.2, "gibbs_energy_of_reaction_kcal_per_mol": -49.9, "log10_k": 36.6}
{"reaction": "CN(C)C1CCCNC1 + chlorine (ClCl) → CN(CCl)C1CCCNC1 + hydrogen chloride (Cl)", "type": "chlorination of a saturated carbon", "reaction_enthalpy_kcal_per_mol": -35.1, "gibbs_energy_of_reaction_kcal_per_mol": -34.6, "log10_k": 25.4}